Acidities of CSc1cccc(C(C)=O)c1 (computed, isolated molecules, 298.15 K, from a machine-learned potential, ±2 kJ/mol)

ion formed: atom, deprotonation enthalpy (kJ/mol)
[CH2-]C(=O)c1cccc(SC)c1: C, 1507.3